Calculated isomers (gas phase, 298.15 K, machine-learned potential, ±0.9 kJ/mol)

**C6H8N4OS**

isomer,ΔH relative to the lowest isomer listed (kJ/mol)
CN[C@@H](O)[C@@H](C#N)c1cnns1,4
CN[C@@H](O)[C@H](C#N)c1cnns1,0

**C7H15NO3Si**

isomer,ΔH relative to the lowest isomer listed (kJ/mol)
CC(=O)OC/C(=N/O)[Si](C)(C)C,4
CC(=O)OC/C(=N\O)[Si](C)(C)C,0